Bond strengths, computed (isolated molecules, 298.15 K, from a machine-learned potential, ±2 kJ/mol)

CC(=O)c1ccc(Cl)cc1

bond	radicals formed	bond dissociation enthalpy (kJ/mol)
C-H	CC(=O)c1c[c]c(Cl)cc1 + [H]	479
C-H	CC(=O)c1[c]cc(Cl)cc1 + [H]	469
C-C	C[C]=O + Clc1cc[c]cc1	411
C-Cl	CC(=O)c1cc[c]cc1 + [Cl]	406
C-H	[CH2]C(=O)c1ccc(Cl)cc1 + [H]	405
C-C	[CH3] + O=[C]c1ccc(Cl)cc1	357

CC(C)(C)c1ccc(C(=O)O)cc1

bond	radicals formed	bond dissociation enthalpy (kJ/mol)
C-H	CC(C)(C)c1c[c]c(C(=O)O)cc1 + [H]	475
C-H	CC(C)(C)c1[c]cc(C(=O)O)cc1 + [H]	467
C-O	CC(C)(C)c1ccc([C]=O)cc1 + [OH]	458
O-H	CC(C)(C)c1ccc(C([O])=O)cc1 + [H]	457
C-C	CC(C)(C)c1cc[c]cc1 + O=[C]O	451
C-H	[CH2]C(C)(C)c1ccc(C(=O)O)cc1 + [H]	427
C-C	C[C](C)C + O=C(O)c1cc[c]cc1	414
C-C	[CH3] + C[C](C)c1ccc(C(=O)O)cc1	314

CC(C)(C)c1ccc(C2CC2)cc1

bond	radicals formed	bond dissociation enthalpy (kJ/mol)
C-C	CC(C)(C)c1cc[c]cc1 + [CH]1CC1	472
C-H	CC(C)(C)c1c[c]c(C2CC2)cc1 + [H]	470
C-H	CC(C)(C)c1[c]cc(C2CC2)cc1 + [H]	465
C-H	CC(C)(C)c1ccc(C2[CH]C2)cc1 + [H]	452
C-H	[CH2]C(C)(C)c1ccc(C2CC2)cc1 + [H]	429
C-C	C[C](C)C + [c]1ccc(C2CC2)cc1	413
C-H	CC(C)(C)c1ccc([C]2CC2)cc1 + [H]	408
C-C	[CH3] + C[C](C)c1ccc(C2CC2)cc1	317

CC(C)(C)c1ccc(N)cc1

bond	radicals formed	bond dissociation enthalpy (kJ/mol)
C-H	CC(C)(C)c1c[c]c(N)cc1 + [H]	472
C-H	CC(C)(C)c1[c]cc(N)cc1 + [H]	465
C-N	CC(C)(C)c1cc[c]cc1 + [NH2]	435
C-H	[CH2]C(C)(C)c1ccc(N)cc1 + [H]	427
C-C	C[C](C)C + Nc1cc[c]cc1	413
N-H	CC(C)(C)c1ccc([NH])cc1 + [H]	376
C-C	[CH3] + C[C](C)c1ccc(N)cc1	315

CC(C)(C)c1ccc(OS(=O)(=O)O)cc1

bond	radicals formed	bond dissociation enthalpy (kJ/mol)
C-H	CC(C)(C)c1c[c]c(OS(=O)(=O)O)cc1 + [H]	481
C-H	CC(C)(C)c1[c]cc(OS(=O)(=O)O)cc1 + [H]	468
O-H	CC(C)(C)c1ccc(OS([O])(=O)=O)cc1 + [H]	456
C-O	CC(C)(C)c1cc[c]cc1 + [O]S(=O)(=O)O	428
C-H	[CH2]C(C)(C)c1ccc(OS(=O)(=O)O)cc1 + [H]	428
C-C	C[C](C)C + O=S(=O)(O)Oc1cc[c]cc1	416
O-S	CC(C)(C)c1ccc(O[S](=O)=O)cc1 + [OH]	386
C-C	[CH3] + C[C](C)c1ccc(OS(=O)(=O)O)cc1	318
O-S	CC(C)(C)c1ccc([O])cc1 + O=[S](=O)O	253

CC(C)(C)c1ccc(S(C)(=O)=O)cc1

bond	radicals formed	bond dissociation enthalpy (kJ/mol)
C-H	CC(C)(C)c1c[c]c(S(C)(=O)=O)cc1 + [H]	477
C-H	CC(C)(C)c1[c]cc(S(C)(=O)=O)cc1 + [H]	468
C-H	[CH2]S(=O)(=O)c1ccc(C(C)(C)C)cc1 + [H]	436
C-H	[CH2]C(C)(C)c1ccc(S(C)(=O)=O)cc1 + [H]	427
C-C	C[C](C)C + CS(=O)(=O)c1cc[c]cc1	415
C-S	CC(C)(C)c1cc[c]cc1 + C[S](=O)=O	351
C-C	[CH3] + C[C](C)c1ccc(S(C)(=O)=O)cc1	316
C-S	CC(C)(C)c1ccc([S](=O)=O)cc1 + [CH3]	300

CC(C)c1ccc(CC(=O)O)cc1

bond	radicals formed	bond dissociation enthalpy (kJ/mol)
C-H	CC(C)c1c[c]c(CC(=O)O)cc1 + [H]	472
C-H	CC(C)c1[c]cc(CC(=O)O)cc1 + [H]	469
O-H	CC(C)c1ccc(CC([O])=O)cc1 + [H]	455
C-O	CC(C)c1ccc(C[C]=O)cc1 + [OH]	455
C-H	[CH2]C(C)c1ccc(CC(=O)O)cc1 + [H]	425
C-C	C[CH]C + O=C(O)Cc1cc[c]cc1	423
C-C	CC(C)c1cc[c]cc1 + [CH2]C(=O)O	411
C-H	C[C](C)c1ccc(CC(=O)O)cc1 + [H]	363
C-H	CC(C)c1ccc([CH]C(=O)O)cc1 + [H]	349
C-C	[CH2]c1ccc(C(C)C)cc1 + O=[C]O	332
C-C	[CH3] + C[CH]c1ccc(CC(=O)O)cc1	320

CC(C)c1ccc(CO)cc1

bond	radicals formed	bond dissociation enthalpy (kJ/mol)
C-H	CC(C)c1c[c]c(CO)cc1 + [H]	471
C-H	CC(C)c1[c]cc(CO)cc1 + [H]	471
O-H	CC(C)c1ccc(C[O])cc1 + [H]	440
C-H	[CH2]C(C)c1ccc(CO)cc1 + [H]	425
C-C	C[CH]C + OCc1cc[c]cc1	422
C-C	CC(C)c1cc[c]cc1 + [CH2]O	416
C-H	C[C](C)c1ccc(CO)cc1 + [H]	368
C-H	CC(C)c1ccc([CH]O)cc1 + [H]	349
C-O	[CH2]c1ccc(C(C)C)cc1 + [OH]	340
C-C	[CH3] + C[CH]c1ccc(CO)cc1	319